Conformers (calculated, gas phase, atoms numbered as in the SMILES, hydrogens last, ±0.1 kcal/mol):

N[C@@]1(F)[C@@H](C(F)F)C[C@@H]2CCCC[C@@H]21

| conformer | shape | ΔE (kcal/mol) |
| --- | --- | --- |
| 1 | H15-N1-C2-F3 -52°; C2-C4-C5-F6 -175°; C8 on C9 equatorial; C2 on C14 axial | 0.00 |
| 2 | H15-N1-C2-F3 68°; C2-C4-C5-F6 -173° | 1.32 |
| 3 | H15-N1-C2-F3 60°; C2-C4-C5-F6 -81° | 2.33 |
| 4 | H15-N1-C2-F3 69°; C2-C4-C5-F6 -175° | 2.89 |
| 5 | H15-N1-C2-F3 -50°; C2-C4-C5-F6 -175° | 3.24 |

COC(=O)COCOc1nnn[nH]1

| conformer | shape | ΔE (kcal/mol) |
| --- | --- | --- |
| 1 | C1-O2-C3-O4 4°; O2-C3-C5-O6 178°; C3-C5-O6-C7 -92°; C5-O6-C7-O8 89°; O6-C7-O8-C9 -84° | 0.00 |
| 2 | C1-O2-C3-O4 0°; O2-C3-C5-O6 -176°; C3-C5-O6-C7 100°; C5-O6-C7-O8 -73°; O6-C7-O8-C9 -79°; hydrogen bond N13-H···O4 1.89 Å | 0.40 |
| 3 | C1-O2-C3-O4 1°; O2-C3-C5-O6 -180°; C3-C5-O6-C7 82°; C5-O6-C7-O8 -173°; O6-C7-O8-C9 73°; hydrogen bond N13-H···O4 1.88 Å | 2.14 |
| 4 | C1-O2-C3-O4 3°; O2-C3-C5-O6 -3°; C3-C5-O6-C7 71°; C5-O6-C7-O8 72°; O6-C7-O8-C9 -103° | 2.90 |

O/N=C/C[C@@H]1CC[C@@H]2CCCN[C@H]2C1

| conformer | shape | ΔE (kcal/mol) |
| --- | --- | --- |
| 1 | H15-O1-N2-C3 180°; N2-C3-C4-C5 -117°; C3-C4-C5-C6 -179° | 0.00 |
| 2 | H15-O1-N2-C3 -179°; N2-C3-C4-C5 117°; C3-C4-C5-C6 -179° | 0.46 |
| 3 | H15-O1-N2-C3 -179°; N2-C3-C4-C5 112°; C3-C4-C5-C6 55° | 0.59 |
| 4 | H15-O1-N2-C3 180°; N2-C3-C4-C5 -113°; C3-C4-C5-C6 -66° | 0.62 |
| 5 | H15-O1-N2-C3 -180°; N2-C3-C4-C5 -7°; C3-C4-C5-C6 -71° | 0.77 |